Bond dissociation enthalpies (computed, gas phase, 298.15 K, ±0.02 eV)

CONC(=S)NC(F)(F)F

bond: radicals formed | bond dissociation enthalpy (eV)
C-F: CONC(=S)N[C](F)F + [F] (fluorine atom) | 5.385
C-H: [CH2]ONC(=S)NC(F)(F)F + [H] (hydrogen atom) | 4.299
N-H: CONC(=S)[N]C(F)(F)F + [H] (hydrogen atom) | 4.099
C-N: CONC([NH])=S + F[C](F)F | 3.884
C-N: CON[C]=S + [NH]C(F)(F)F | 3.846
N-H: CO[N]C(=S)NC(F)(F)F + [H] (hydrogen atom) | 3.508
C-N: CO[NH] + FC(F)(F)N[C]=S | 3.141
C-O: [CH3] (methyl radical) + [O]NC(=S)NC(F)(F)F | 2.295
N-O: C[O] (methoxy radical) + [NH]C(=S)NC(F)(F)F | 2.045

CONC(=S)Nc1ccc(C(F)(F)F)cc1

C-F: CONC(=S)Nc1ccc([C](F)F)cc1 + [F] (fluorine atom) | 5.159
C-H: CONC(=S)Nc1c[c]c(C(F)(F)F)cc1 + [H] (hydrogen atom) | 4.955
C-C: CONC(=S)Nc1cc[c]cc1 + F[C](F)F | 4.818
C-H: CONC(=S)Nc1[c]cc(C(F)(F)F)cc1 + [H] (hydrogen atom) | 4.772
C-H: [CH2]ONC(=S)Nc1ccc(C(F)(F)F)cc1 + [H] (hydrogen atom) | 4.282
C-N: CONC([NH])=S + FC(F)(F)c1cc[c]cc1 | 4.193
N-H: CONC(=S)[N]c1ccc(C(F)(F)F)cc1 + [H] (hydrogen atom) | 4.140
N-H: CO[N]C(=S)Nc1ccc(C(F)(F)F)cc1 + [H] (hydrogen atom) | 3.591
C-N: CON[C]=S + [NH]c1ccc(C(F)(F)F)cc1 | 3.374
C-N: CO[NH] + FC(F)(F)c1ccc(N[C]=S)cc1 | 3.083
C-O: [CH3] (methyl radical) + [O]NC(=S)Nc1ccc(C(F)(F)F)cc1 | 2.265
N-O: C[O] (methoxy radical) + [NH]C(=S)Nc1ccc(C(F)(F)F)cc1 | 2.062

COc1ccc(NC(=S)NS(C)=O)cc1

C-H: COc1c[c]c(NC(=S)NS(C)=O)cc1 + [H] (hydrogen atom) | 4.945
C-H: COc1[c]cc(NC(=S)NS(C)=O)cc1 + [H] (hydrogen atom) | 4.901
C-H: [CH2]S(=O)NC(=S)Nc1ccc(OC)cc1 + [H] (hydrogen atom) | 4.470
C-O: C[O] (methoxy radical) + CS(=O)NC(=S)Nc1cc[c]cc1 | 4.456
C-H: [CH2]Oc1ccc(NC(=S)NS(C)=O)cc1 + [H] (hydrogen atom) | 4.253
C-N: COc1cc[c]cc1 + CS(=O)NC([NH])=S | 4.147
N-H: COc1ccc([N]C(=S)NS(C)=O)cc1 + [H] (hydrogen atom) | 3.862
N-H: COc1ccc(NC(=S)[N]S(C)=O)cc1 + [H] (hydrogen atom) | 3.829
C-N: COc1ccc(N[C]=S)cc1 + CS([NH])=O | 3.348
C-N: COc1ccc([NH])cc1 + CS(=O)N[C]=S | 3.283
C-O: [CH3] (methyl radical) + CS(=O)NC(=S)Nc1ccc([O])cc1 | 2.771
C-S: COc1ccc(NC(=S)N[S]=O)cc1 + [CH3] (methyl radical) | 2.374
N-S: COc1ccc(NC([NH])=S)cc1 + C[S]=O | 2.044

COc1ccc(NC(N)=S)cc1

C-H: COc1[c]cc(NC(N)=S)cc1 + [H] (hydrogen atom) | 4.888
C-H: COc1c[c]c(NC(N)=S)cc1 + [H] (hydrogen atom) | 4.863
C-O: C[O] (methoxy radical) + NC(=S)Nc1cc[c]cc1 | 4.439
C-H: [CH2]Oc1ccc(NC(N)=S)cc1 + [H] (hydrogen atom) | 4.248
N-H: COc1ccc(NC([NH])=S)cc1 + [H] (hydrogen atom) | 4.234
C-N: COc1cc[c]cc1 + [NH]C(N)=S | 4.136
C-N: COc1ccc(N[C]=S)cc1 + [NH2] (amino radical) | 4.022
N-H: COc1ccc([N]C(N)=S)cc1 + [H] (hydrogen atom) | 3.840
C-N: COc1ccc([NH])cc1 + N[C]=S | 3.334
C-O: [CH3] (methyl radical) + NC(=S)Nc1ccc([O])cc1 | 2.740

CP(C)NC(=S)NCO

O-H: CP(C)NC(=S)NC[O] + [H] (hydrogen atom) | 4.670
C-H: [CH2]P(C)NC(=S)NCO + [H] (hydrogen atom) | 4.269
N-H: CP(C)NC(=S)[N]CO + [H] (hydrogen atom) | 4.175
C-N: CP(C)N[C]=S + [NH]CO | 4.141
C-H: CP(C)NC(=S)N[CH]O + [H] (hydrogen atom) | 4.076
C-O: [CH2]NC(=S)NP(C)C + [OH] (hydroxyl radical) | 4.067
N-H: CP(C)[N]C(=S)NCO + [H] (hydrogen atom) | 3.824
C-N: CP(C)[NH] + OCN[C]=S | 3.653
C-N: CP(C)NC([NH])=S + [CH2]O | 3.443
N-P: C[P]C + [NH]C(=S)NCO | 3.298
C-P: [CH3] (methyl radical) + C[P]NC(=S)NCO | 3.141

CS(=O)(=O)NC(=S)NC=O

C-H: [CH2]S(=O)(=O)NC(=S)NC=O + [H] (hydrogen atom) | 4.484
C-N: CS(=O)(=O)N[C]=S + [NH]C=O | 4.247
C-H: CS(=O)(=O)NC(=S)N[C]=O + [H] (hydrogen atom) | 4.179
N-H: CS(=O)(=O)NC(=S)[N]C=O + [H] (hydrogen atom) | 4.021
N-H: CS(=O)(=O)[N]C(=S)NC=O + [H] (hydrogen atom) | 3.887
C-N: CS([NH])(=O)=O + O=CN[C]=S | 3.884
C-N: CS(=O)(=O)NC([NH])=S + [CH]=O (formyl radical) | 3.736
C-S: [CH3] (methyl radical) + O=CNC(=S)N[S](=O)=O | 3.355
N-S: C[S](=O)=O + [NH]C(=S)NC=O | 2.693